# Bond dissociation enthalpy by substituent, computed (isolated molecules, 298.15 K, from a machine-learned potential, ±2 kJ/mol)

| substituent | molecule | product | bond dissociation enthalpy (kJ/mol) |
| --- | --- | --- | --- |
| dimethylamino | COC(=O)NCN(C)C | [CH2]OC(=O)NCN(C)C + [H] | 412.5 |
| aminomethyl | COC(=O)NCCN | [CH2]OC(=O)NCCN + [H] | 413.3 |
| tert-butyl | COC(=O)NCC(C)(C)C | [CH2]OC(=O)NCC(C)(C)C + [H] | 414.0 |
| ethyl | CCCNC(=O)OC | [CH2]OC(=O)NCCC + [H] | 414.1 |
| cyclopropyl | COC(=O)NCC1CC1 | [CH2]OC(=O)NCC1CC1 + [H] | 414.1 |
| methyl | CCNC(=O)OC | [CH2]OC(=O)NCC + [H] | 414.1 |
| carboxy | COC(=O)NCC(=O)O | [CH2]OC(=O)NCC(=O)O + [H] | 415.1 |
| acetamido | COC(=O)NCNC(C)=O | [CH2]OC(=O)NCNC(C)=O + [H] | 415.4 |
| mercapto | COC(=O)NCS | [CH2]OC(=O)NCS + [H] | 416.1 |
| hydroxy | COC(=O)NCO | [CH2]OC(=O)NCO + [H] | 416.4 |
| fluoro | COC(=O)NCF | [CH2]OC(=O)NCF + [H] | 417.3 |
| cyano | COC(=O)NCC#N | [CH2]OC(=O)NCC#N + [H] | 417.7 |

| substituent | molecule | product | bond dissociation enthalpy (kJ/mol) |
| --- | --- | --- | --- |
| 2-oxopropyl | C=CC(CN)CCC(C)=O | [CH2]C(C=C)CCC(C)=O + [NH2] | 361.2 |
| methylsulfonyl | C=CC(CN)CS(C)(=O)=O | [CH2]C(C=C)CS(C)(=O)=O + [NH2] | 361.2 |
| 4-nitrophenyl | C=CC(CN)Cc1ccc([N+](=O)[O-])cc1 | [CH2]C(C=C)Cc1ccc([N+](=O)[O-])cc1 + [NH2] | 362.3 |
| H | C=CC(C)CN | [CH2]C(C)C=C + [NH2] | 362.7 |
| allyl | C=CCCC(C=C)CN | [CH2]C(C=C)CCC=C + [NH2] | 362.9 |
| carbamoyl | C=CC(CN)CC(N)=O | [CH2]C(C=C)CC(N)=O + [NH2] | 368.5 |